# Computed geometry and vibrations of CSCC(=O)NCS(C)(=O)=O, C5H11NO3S2 (isolated molecules, Å, at the energy minimum)

22
C5H11NO3S2
S -0.17 2.69 1.39
O 0.41 0.02 -3.06
H -2.06 1.44 0.76
O -1.00 -1.16 1.07
H -1.19 -2.70 -1.53
H -1.77 -1.02 -1.64
H -1.54 0.96 2.36
H 1.73 3.00 2.76
H 0.94 -1.88 -0.16
C -0.56 -0.06 0.78
C 1.03 2.18 2.64
H 0.53 2.00 3.59
H -1.61 -2.00 -3.12
H 1.57 1.29 2.32
S 0.45 -1.25 -2.39
O 1.21 -2.34 -2.94
H 2.15 -0.80 -0.90
C -1.19 1.20 1.36
C -1.21 -1.80 -2.13
N 0.47 0.13 -0.08
C 1.09 -0.97 -0.74
H 0.72 1.07 -0.32

Harmonic vibrations (cm^-1): 30, 42, 59, 84, 93, 149, 180, 193, 214, 241, 266, 312, 340, 393, 443, 458, 521, 539, 610, 668, 702, 729, 770, 806, 866, 883, 969, 972, 981, 1013, 1025, 1137, 1176, 1197, 1248, 1267, 1285, 1331, 1358, 1362, 1382, 1438, 1439, 1451, 1459, 1478, 1491, 1558, 1741, 3046, 3065, 3067, 3080, 3124, 3136, 3152, 3154, 3173, 3187, 3585
Zero-point energy: 4.657 eV
Entropy at 298.15 K (vibrations below 60 cm^-1 counted as 60): 485.0 J/(mol K)
Rotational constants (GHz): 1.758, 0.405, 0.382